Computed vibrations (isolated molecules, harmonic)

**O=C(Cc1ccc(F)cc1)[C@H](O)c1cccs1, C13H11FO2S**

Vibrational wavenumbers, cm⁻¹: 23, 40, 56, 68, 91, 97, 164, 171, 232, 294, 330, 336, 370, 417, 422, 425, 444, 482, 511, 534, 560, 610, 637, 648, 669, 716, 720, 734, 763, 797, 826, 836, 846, 853, 877, 911, 917, 954, 957, 979, 1036, 1060, 1085, 1100, 1117, 1146, 1179, 1192, 1218, 1222, 1248, 1266, 1288, 1304, 1322, 1332, 1351, 1398, 1428, 1452, 1477, 1479, 1551, 1576, 1645, 1658, 1763, 2980, 3060, 3119, 3190, 3192, 3201, 3216, 3217, 3222, 3253, 3691
Zero-point energy: 132.3 kcal/mol
Entropy at 298.15 K (vibrations below 60 cm^-1 counted as 60): 514.3 J/(mol K)
Rotational constants (GHz): 0.637, 0.365, 0.284

**O=C(Cc1ccc([N+](=O)[O-])cc1)[C@H](O)C1CC1, C12H13NO4**

Vibrational wavenumbers, cm⁻¹: 13, 35, 38, 59, 73, 94, 121, 143, 211, 256, 278, 292, 337, 340, 382, 395, 419, 436, 489, 512, 529, 574, 639, 660, 676, 718, 767, 780, 807, 833, 856, 866, 870, 883, 899, 943, 962, 981, 988, 1002, 1036, 1054, 1081, 1103, 1124, 1134, 1135, 1162, 1174, 1199, 1204, 1220, 1224, 1237, 1289, 1309, 1316, 1339, 1348, 1386, 1412, 1446, 1450, 1476, 1477, 1518, 1535, 1587, 1648, 1656, 1760, 2986, 3069, 3129, 3141, 3154, 3161, 3187, 3188, 3230, 3235, 3235, 3248, 3721
Zero-point energy: 148.5 kcal/mol
Entropy at 298.15 K (vibrations below 60 cm^-1 counted as 60): 530.1 J/(mol K)
Rotational constants (GHz): 0.885, 0.231, 0.210

**O=C(Cc1ccccc1)[C@H](O)C(F)F, C10H10F2O2**

Vibrational wavenumbers, cm⁻¹: 24, 42, 48, 77, 105, 150, 201, 244, 300, 340, 380, 410, 435, 475, 484, 498, 562, 608, 628, 656, 707, 718, 776, 802, 863, 881, 936, 952, 992, 1009, 1012, 1020, 1051, 1092, 1102, 1121, 1159, 1174, 1181, 1202, 1220, 1227, 1285, 1315, 1336, 1336, 1367, 1401, 1408, 1455, 1480, 1490, 1533, 1634, 1652, 1768, 3044, 3075, 3128, 3135, 3174, 3181, 3191, 3199, 3210, 3689
Zero-point energy: 116.3 kcal/mol
Entropy at 298.15 K (vibrations below 60 cm^-1 counted as 60): 471.6 J/(mol K)
Rotational constants (GHz): 1.229, 0.438, 0.380

**O=C(Cc1ccccc1)[C@H](O)C1CC1, C12H14O2**

Vibrational wavenumbers, cm⁻¹: 16, 39, 52, 76, 82, 162, 212, 249, 298, 334, 377, 410, 419, 470, 481, 521, 584, 607, 630, 686, 713, 769, 783, 794, 832, 834, 861, 885, 921, 934, 972, 990, 1007, 1009, 1019, 1050, 1053, 1063, 1089, 1098, 1132, 1140, 1174, 1194, 1201, 1206, 1217, 1223, 1235, 1293, 1310, 1335, 1359, 1365, 1392, 1446, 1463, 1473, 1489, 1513, 1534, 1633, 1653, 1757, 3017, 3058, 3116, 3147, 3155, 3166, 3170, 3172, 3189, 3198, 3210, 3238, 3255, 3700
Zero-point energy: 147.1 kcal/mol
Entropy at 298.15 K (vibrations below 60 cm^-1 counted as 60): 474.8 J/(mol K)
Rotational constants (GHz): 1.235, 0.423, 0.374

**O=C(Cc1ccccc1)C(O)O, C9H10O3**

Vibrational wavenumbers, cm⁻¹: 24, 28, 65, 87, 198, 239, 254, 323, 340, 390, 410, 465, 472, 533, 559, 611, 629, 698, 714, 778, 796, 862, 874, 934, 944, 990, 1008, 1019, 1051, 1063, 1094, 1128, 1159, 1175, 1201, 1214, 1223, 1249, 1313, 1327, 1338, 1365, 1399, 1470, 1489, 1505, 1533, 1634, 1653, 1779, 3051, 3066, 3129, 3172, 3178, 3190, 3199, 3210, 3713, 3836
Zero-point energy: 110.6 kcal/mol
Entropy at 298.15 K (vibrations below 60 cm^-1 counted as 60): 439.5 J/(mol K)
Rotational constants (GHz): 1.756, 0.574, 0.522

**O=C(Cc1ccccc1)[C@H](O)OC(F)(F)F, C10H9F3O3**

Vibrational wavenumbers, cm⁻¹: 18, 27, 38, 54, 71, 91, 164, 184, 216, 315, 323, 350, 410, 410, 433, 477, 516, 524, 533, 603, 626, 640, 650, 670, 710, 730, 780, 818, 862, 874, 914, 938, 957, 992, 1010, 1019, 1032, 1050, 1094, 1125, 1173, 1176, 1192, 1202, 1219, 1237, 1276, 1300, 1310, 1330, 1351, 1368, 1409, 1478, 1480, 1490, 1533, 1634, 1652, 1784, 3071, 3104, 3134, 3175, 3180, 3191, 3201, 3211, 3700
Zero-point energy: 114.1 kcal/mol
Entropy at 298.15 K (vibrations below 60 cm^-1 counted as 60): 506.2 J/(mol K)
Rotational constants (GHz): 0.855, 0.333, 0.278